Heats of reaction, calculated (isolated molecules, 298.15 K, ±0.8 kcal/mol)

reaction,type,reaction enthalpy (kcal/mol),ΔG (kcal/mol)
COC(=O)c1cccnc1C(=O)O + methanol (CO) ⇌ COC(=O)c1cccnc1C(=O)OC + water (O),esterification with methanol,-2.5,-1.5
COC(=O)c1cccnc1C(=O)O ⇌ 3-methoxycarbonylpyridine (COC(=O)c1cccnc1) + carbon dioxide (O=C=O),loss of carbon dioxide,-8.9,-20.0
COC(=O)c1cccnc1C(=O)O + methylamine (CN) ⇌ CNC(=O)c1ncccc1C(=O)OC + water (O),condensation of the acid with methylamine,-9.9,-9.5
COC(=O)c1cccnc1C(=O)O + water (O) ⇌ methanol (CO) + O=C(O)c1cccnc1C(=O)O,hydrolysis of the C(=O)-O bond,3.3,2.8